# Reaction enthalpies from bond strengths, computed (gas phase, 298.15 K, bond dissociation enthalpies in kcal/mol, ±0.5 kcal/mol)

OCc1ccc2ccc(F)cc2n1 + [H][H] → F + OCc1ccc2ccccc2n1: ΔH -18.7 kcal/mol
  broken: F-C in OCc1ccc2ccc(F)cc2n1 126.4, H-H in [H][H] 104.1
  formed: F-H in F 136.3, C-H in OCc1ccc2ccccc2n1 112.9

NCc1ccnc(N)c1 + F → Nc1cc(F)ccn1 + CN: ΔH 12.2 kcal/mol
  broken: C-C in NCc1ccnc(N)c1 95.3, F-H in F 136.3
  formed: C-F in Nc1cc(F)ccn1 126.7, C-H in CN 92.7

NC1CCOC1=O + CCl → CC1COC(=O)C1N + Cl: ΔH -10.0 kcal/mol
  broken: C-H in NC1CCOC1=O 99.9, C-Cl in CCl 83.6
  formed: C-C in CC1COC(=O)C1N 90.5, H-Cl in Cl 103.0

NC(=O)CCc1cccc(S)c1 + C → CS + NC(=O)CCc1ccccc1: ΔH 5.9 kcal/mol
  broken: S-C in NC(=O)CCc1cccc(S)c1 88.1, C-H in C 104.7
  formed: S-C in CS 74.4, C-H in NC(=O)CCc1ccccc1 112.5